# Geometry of Nc1ccc(/C=C\OCc2ccc(F)cc2)cc1, C15H14FNO, calculated (isolated molecules, Å, at the energy minimum)

32
Nc1ccc(/C=C\OCc2ccc(F)cc2)cc1
F -1.00 4.40 3.07
C -0.32 -1.43 -1.58
C -0.70 2.69 1.49
H -3.87 -3.92 -2.47
H 2.62 1.97 -1.16
H -2.82 -4.07 -0.30
N -3.48 -3.01 -2.65
H -3.38 -2.85 -3.64
H 1.55 4.76 2.95
H 0.39 -0.70 -1.95
C -0.09 -2.03 -0.33
O 1.95 0.18 -0.58
C 1.92 -0.71 0.46
H 3.44 1.33 0.27
H 2.68 -0.57 1.21
H -0.23 1.16 0.06
C 1.18 3.98 2.31
C -2.34 -2.72 -1.90
C 1.53 2.22 0.68
H -1.76 2.49 1.51
H -1.57 -1.29 -3.30
H 1.16 -2.36 1.41
H -0.87 -3.48 1.05
H 3.09 3.44 1.52
C -1.02 -2.99 0.10
C 0.16 1.96 0.68
C -0.17 3.69 2.29
C -1.42 -1.77 -2.34
C 2.03 3.23 1.50
C 2.46 1.45 -0.22
C 1.03 -1.71 0.55
C -2.12 -3.33 -0.66

Rotational constants (GHz): 0.740, 0.192, 0.169